# Reaction enthalpies from bond strengths (computed, isolated molecules, 298.15 K, bond dissociation enthalpies in kJ/mol, machine-learned potential, ±2 kJ/mol)

C[Si](C)(C)C1C=C1C(F)F + CCl → CC1=CC1[Si](C)(C)C + FC(F)Cl; broken C-C in C[Si](C)(C)C1C=C1C(F)F 424.2, C-Cl in CCl 349.7; formed C-C in CC1=CC1[Si](C)(C)C 424.2, C-Cl in FC(F)Cl 360.9; ΔH 773.9 - 785.1 = -11.2 kJ/mol

C=CCNC=CCl + O → OC=CCl + C=CCN; broken C-N in C=CCNC=CCl 428.8, O-H in O 496.4; formed C-O in OC=CCl 468.1, N-H in C=CCN 420.2; ΔH 925.2 - 888.3 = 36.9 kJ/mol